# Computed bond lengths and angles of CC(C)C/N=C\C(C)(C)C (isolated molecules, atoms numbered as in the SMILES, hydrogens last)

bond,length (Å)
C1-C2,1.522
C2-C3,1.522
C2-C4,1.524
C4-N5,1.453
N5=C6,1.270
C6-C7,1.528
C7-C8,1.532
C7-C9,1.530
C7-C10,1.531

angle,value (degrees)
C1-C2-C3,111.1
C1-C2-C4,110.0
C3-C2-C4,110.6
C2-C4-N5,110.0
C4-N5-C6,123.0
N5-C6-C7,132.1
C6-C7-C8,110.3
C6-C7-C9,106.9
C6-C7-C10,112.1
C8-C7-C9,108.3
C8-C7-C10,110.9
C9-C7-C10,108.1